**Acidities of CC(=O)CC(N)C(=O)O, computed (gas phase, 298.15 K, ±0.02 eV)**

ion formed	atom	deprotonation enthalpy (eV)
CC(=O)CC(N)C(=O)[O-]	O	14.621
[CH2-]C(=O)CC(N)C(=O)O	C	15.366
CC(=O)C[C-](N)C(=O)O	C	15.751